## Bond strengths, computed (isolated molecules, 298.15 K, some bonds left out, ±2 kJ/mol)

### CC1(C=O)CC1

{"bond": "C-C", "radicals_formed": "methyl radical, [CH3] + O=C[C]1CC1", "bond_dissociation_enthalpy_kj_per_mol": 402.4}
{"bond": "C-C", "radicals_formed": "C[C]1CC1 + formyl radical, [CH]=O", "bond_dissociation_enthalpy_kj_per_mol": 393.4}
{"bond": "C-H", "radicals_formed": "[CH2]C1(C=O)CC1 + hydrogen atom, [H]", "bond_dissociation_enthalpy_kj_per_mol": 416.3}
{"bond": "C-H", "radicals_formed": "CC1([C]=O)CC1 + hydrogen atom, [H]", "bond_dissociation_enthalpy_kj_per_mol": 376.9}
{"bond": "C-H", "radicals_formed": "CC1(C=O)[CH]C1 + hydrogen atom, [H]", "bond_dissociation_enthalpy_kj_per_mol": 457.3}

### CC1(C=O)CCCC(C)(C=NO)CC1

{"bond": "C-C", "radicals_formed": "methyl radical, [CH3] + CC1(C=NO)CCC[C](C=O)CC1", "bond_dissociation_enthalpy_kj_per_mol": 315.5}
{"bond": "C-C", "radicals_formed": "C[C]1CCCC(C)(C=NO)CC1 + formyl radical, [CH]=O", "bond_dissociation_enthalpy_kj_per_mol": 334.9}
{"bond": "C-C", "radicals_formed": "CC1(C=O)CCC[C](C=NO)CC1 + methyl radical, [CH3]", "bond_dissociation_enthalpy_kj_per_mol": 298.7}
{"bond": "C-C", "radicals_formed": "C[C]1CCCC(C)(C=O)CC1 + [CH]=NO", "bond_dissociation_enthalpy_kj_per_mol": 387.5}
{"bond": "N-O", "radicals_formed": "CC1(C=[N])CCCC(C)(C=O)CC1 + hydroxyl radical, [OH]", "bond_dissociation_enthalpy_kj_per_mol": 254.6}
{"bond": "C-H", "radicals_formed": "[CH2]C1(C=O)CCCC(C)(C=NO)CC1 + hydrogen atom, [H]", "bond_dissociation_enthalpy_kj_per_mol": 424.8}
{"bond": "C-H", "radicals_formed": "CC1([C]=O)CCCC(C)(C=NO)CC1 + hydrogen atom, [H]", "bond_dissociation_enthalpy_kj_per_mol": 371.9}
{"bond": "C-H", "radicals_formed": "CC1(C=O)[CH]CCC(C)(C=NO)CC1 + hydrogen atom, [H]", "bond_dissociation_enthalpy_kj_per_mol": 415.8}
{"bond": "C-H", "radicals_formed": "CC1(C=O)C[CH]CC(C)(C=NO)CC1 + hydrogen atom, [H]", "bond_dissociation_enthalpy_kj_per_mol": 407.4}
{"bond": "C-H", "radicals_formed": "CC1(C=NO)[CH]CCC(C)(C=O)CC1 + hydrogen atom, [H]", "bond_dissociation_enthalpy_kj_per_mol": 405.6}
{"bond": "C-H", "radicals_formed": "[CH2]C1(C=NO)CCCC(C)(C=O)CC1 + hydrogen atom, [H]", "bond_dissociation_enthalpy_kj_per_mol": 429.5}
{"bond": "C-H", "radicals_formed": "CC1([C]=NO)CCCC(C)(C=O)CC1 + hydrogen atom, [H]", "bond_dissociation_enthalpy_kj_per_mol": 431.7}
{"bond": "O-H", "radicals_formed": "CC1(C=O)CCCC(C)(C=N[O])CC1 + hydrogen atom, [H]", "bond_dissociation_enthalpy_kj_per_mol": 351.8}
{"bond": "C-H", "radicals_formed": "CC1(C=NO)[CH]CC(C)(C=O)CCC1 + hydrogen atom, [H]", "bond_dissociation_enthalpy_kj_per_mol": 404.2}
{"bond": "C-H", "radicals_formed": "CC1(C=O)[CH]CC(C)(C=NO)CCC1 + hydrogen atom, [H]", "bond_dissociation_enthalpy_kj_per_mol": 404.1}

### CC1(CCO)CCC1F

{"bond": "C-C", "radicals_formed": "methyl radical, [CH3] + OCC[C]1CCC1F", "bond_dissociation_enthalpy_kj_per_mol": 365.2}
{"bond": "C-C", "radicals_formed": "C[C]1CCC1F + [CH2]CO", "bond_dissociation_enthalpy_kj_per_mol": 371.9}
{"bond": "C-C", "radicals_formed": "[CH2]C1(C)CCC1F + [CH2]O", "bond_dissociation_enthalpy_kj_per_mol": 357.7}
{"bond": "C-O", "radicals_formed": "[CH2]CC1(C)CCC1F + hydroxyl radical, [OH]", "bond_dissociation_enthalpy_kj_per_mol": 391.4}
{"bond": "C-F", "radicals_formed": "CC1(CCO)[CH]CC1 + fluorine atom, [F]", "bond_dissociation_enthalpy_kj_per_mol": 490.6}
{"bond": "C-H", "radicals_formed": "[CH2]C1(CCO)CCC1F + hydrogen atom, [H]", "bond_dissociation_enthalpy_kj_per_mol": 424.5}
{"bond": "C-H", "radicals_formed": "CC1([CH]CO)CCC1F + hydrogen atom, [H]", "bond_dissociation_enthalpy_kj_per_mol": 415.2}
{"bond": "C-H", "radicals_formed": "CC1(C[CH]O)CCC1F + hydrogen atom, [H]", "bond_dissociation_enthalpy_kj_per_mol": 388.5}
{"bond": "O-H", "radicals_formed": "CC1(CC[O])CCC1F + hydrogen atom, [H]", "bond_dissociation_enthalpy_kj_per_mol": 442.3}
{"bond": "C-H", "radicals_formed": "CC1(CCO)[CH]CC1F + hydrogen atom, [H]", "bond_dissociation_enthalpy_kj_per_mol": 424.7}
{"bond": "C-H", "radicals_formed": "CC1(CCO)C[CH]C1F + hydrogen atom, [H]", "bond_dissociation_enthalpy_kj_per_mol": 418.6}
{"bond": "C-H", "radicals_formed": "CC1(CCO)CC[C]1F + hydrogen atom, [H]", "bond_dissociation_enthalpy_kj_per_mol": 417.8}

### CC1(CN(N)c2cc(S)cc3cnnc(C=NO)c23)CCC1

{"bond": "C-C", "radicals_formed": "methyl radical, [CH3] + NN(C[C]1CCC1)c1cc(S)cc2cnnc(C=NO)c12", "bond_dissociation_enthalpy_kj_per_mol": 367.2}
{"bond": "C-C", "radicals_formed": "C[C]1CCC1 + [CH2]N(N)c1cc(S)cc2cnnc(C=NO)c12", "bond_dissociation_enthalpy_kj_per_mol": 337.2}
{"bond": "C-N", "radicals_formed": "[CH2]C1(C)CCC1 + N[N]c1cc(S)cc2cnnc(C=NO)c12", "bond_dissociation_enthalpy_kj_per_mol": 250.1}
{"bond": "N-N", "radicals_formed": "CC1(C[N]c2cc(S)cc3cnnc(C=NO)c23)CCC1 + amino radical, [NH2]", "bond_dissociation_enthalpy_kj_per_mol": 208.7}
{"bond": "C-N", "radicals_formed": "CC1(C[N]N)CCC1 + ON=Cc1nncc2cc(S)c[c]c12", "bond_dissociation_enthalpy_kj_per_mol": 316.6}
{"bond": "C-S", "radicals_formed": "CC1(CN(N)c2c[c]cc3cnnc(C=NO)c23)CCC1 + sulfanyl radical, [SH]", "bond_dissociation_enthalpy_kj_per_mol": 368.3}
{"bond": "C-C", "radicals_formed": "CC1(CN(N)c2cc(S)cc3cnn[c]c23)CCC1 + [CH]=NO", "bond_dissociation_enthalpy_kj_per_mol": 424.3}
{"bond": "N-O", "radicals_formed": "CC1(CN(N)c2cc(S)cc3cnnc(C=[N])c23)CCC1 + hydroxyl radical, [OH]", "bond_dissociation_enthalpy_kj_per_mol": 266.4}
{"bond": "C-H", "radicals_formed": "[CH2]C1(CN(N)c2cc(S)cc3cnnc(C=NO)c23)CCC1 + hydrogen atom, [H]", "bond_dissociation_enthalpy_kj_per_mol": 421.5}
{"bond": "C-H", "radicals_formed": "CC1([CH]N(N)c2cc(S)cc3cnnc(C=NO)c23)CCC1 + hydrogen atom, [H]", "bond_dissociation_enthalpy_kj_per_mol": 388.8}
{"bond": "N-H", "radicals_formed": "CC1(CN([NH])c2cc(S)cc3cnnc(C=NO)c23)CCC1 + hydrogen atom, [H]", "bond_dissociation_enthalpy_kj_per_mol": 343.1}
{"bond": "C-H", "radicals_formed": "CC1(CN(N)c2[c]c(S)cc3cnnc(C=NO)c23)CCC1 + hydrogen atom, [H]", "bond_dissociation_enthalpy_kj_per_mol": 467.5}
{"bond": "S-H", "radicals_formed": "CC1(CN(N)c2cc([S])cc3cnnc(C=NO)c23)CCC1 + hydrogen atom, [H]", "bond_dissociation_enthalpy_kj_per_mol": 342.1}
{"bond": "C-H", "radicals_formed": "CC1(CN(N)c2cc(S)[c]c3cnnc(C=NO)c23)CCC1 + hydrogen atom, [H]", "bond_dissociation_enthalpy_kj_per_mol": 479.9}
{"bond": "C-H", "radicals_formed": "CC1(CN(N)c2cc(S)cc3[c]nnc(C=NO)c23)CCC1 + hydrogen atom, [H]", "bond_dissociation_enthalpy_kj_per_mol": 452.9}
{"bond": "C-H", "radicals_formed": "CC1(CN(N)c2cc(S)cc3cnnc([C]=NO)c23)CCC1 + hydrogen atom, [H]", "bond_dissociation_enthalpy_kj_per_mol": 423.9}
{"bond": "O-H", "radicals_formed": "CC1(CN(N)c2cc(S)cc3cnnc(C=N[O])c23)CCC1 + hydrogen atom, [H]", "bond_dissociation_enthalpy_kj_per_mol": 355.6}
{"bond": "C-H", "radicals_formed": "CC1(CN(N)c2cc(S)cc3cnnc(C=NO)c23)[CH]CC1 + hydrogen atom, [H]", "bond_dissociation_enthalpy_kj_per_mol": 415.9}
{"bond": "C-H", "radicals_formed": "CC1(CN(N)c2cc(S)cc3cnnc(C=NO)c23)C[CH]C1 + hydrogen atom, [H]", "bond_dissociation_enthalpy_kj_per_mol": 412.9}

### CC1(CN)CCC1(Cl)NN

{"bond": "C-C", "radicals_formed": "methyl radical, [CH3] + NC[C]1CCC1(Cl)NN", "bond_dissociation_enthalpy_kj_per_mol": 368.3}
{"bond": "C-C", "radicals_formed": "C[C]1CCC1(Cl)NN + [CH2]N", "bond_dissociation_enthalpy_kj_per_mol": 338.7}
{"bond": "C-N", "radicals_formed": "[CH2]C1(C)CCC1(Cl)NN + amino radical, [NH2]", "bond_dissociation_enthalpy_kj_per_mol": 357.4}
{"bond": "C-Cl", "radicals_formed": "CC1(CN)CC[C]1NN + chlorine atom, [Cl]", "bond_dissociation_enthalpy_kj_per_mol": 353.3}
{"bond": "C-N", "radicals_formed": "CC1(CN)CC[C]1Cl + [NH]N", "bond_dissociation_enthalpy_kj_per_mol": 298.2}
{"bond": "N-N", "radicals_formed": "CC1(CN)CCC1([NH])Cl + amino radical, [NH2]", "bond_dissociation_enthalpy_kj_per_mol": 285.7}
{"bond": "C-H", "radicals_formed": "[CH2]C1(CN)CCC1(Cl)NN + hydrogen atom, [H]", "bond_dissociation_enthalpy_kj_per_mol": 424.3}
{"bond": "C-H", "radicals_formed": "CC1([CH]N)CCC1(Cl)NN + hydrogen atom, [H]", "bond_dissociation_enthalpy_kj_per_mol": 387.9}
{"bond": "N-H", "radicals_formed": "CC1(C[NH])CCC1(Cl)NN + hydrogen atom, [H]", "bond_dissociation_enthalpy_kj_per_mol": 417.5}
{"bond": "C-H", "radicals_formed": "CC1(CN)[CH]CC1(Cl)NN + hydrogen atom, [H]", "bond_dissociation_enthalpy_kj_per_mol": 427.7}
{"bond": "C-H", "radicals_formed": "CC1(CN)C[CH]C1(Cl)NN + hydrogen atom, [H]", "bond_dissociation_enthalpy_kj_per_mol": 417.7}
{"bond": "N-H", "radicals_formed": "CC1(CN)CCC1(Cl)[N]N + hydrogen atom, [H]", "bond_dissociation_enthalpy_kj_per_mol": 344.1}
{"bond": "N-H", "radicals_formed": "CC1(CN)CCC1(Cl)N[NH] + hydrogen atom, [H]", "bond_dissociation_enthalpy_kj_per_mol": 354.7}

### CC1(CNN)CC1

{"bond": "C-C", "radicals_formed": "methyl radical, [CH3] + NNC[C]1CC1", "bond_dissociation_enthalpy_kj_per_mol": 407.6}
{"bond": "C-C", "radicals_formed": "C[C]1CC1 + [CH2]NN", "bond_dissociation_enthalpy_kj_per_mol": 375.8}
{"bond": "N-N", "radicals_formed": "CC1(C[NH])CC1 + amino radical, [NH2]", "bond_dissociation_enthalpy_kj_per_mol": 268.0}
{"bond": "C-H", "radicals_formed": "[CH2]C1(CNN)CC1 + hydrogen atom, [H]", "bond_dissociation_enthalpy_kj_per_mol": 414.9}
{"bond": "C-H", "radicals_formed": "CC1([CH]NN)CC1 + hydrogen atom, [H]", "bond_dissociation_enthalpy_kj_per_mol": 388.3}
{"bond": "N-H", "radicals_formed": "CC1(C[N]N)CC1 + hydrogen atom, [H]", "bond_dissociation_enthalpy_kj_per_mol": 333.6}
{"bond": "N-H", "radicals_formed": "CC1(CN[NH])CC1 + hydrogen atom, [H]", "bond_dissociation_enthalpy_kj_per_mol": 340.9}
{"bond": "C-H", "radicals_formed": "CC1(CNN)[CH]C1 + hydrogen atom, [H]", "bond_dissociation_enthalpy_kj_per_mol": 453.9}